Enthalpies of isomers of C12H12O2, calculated (isolated molecules, 298.15 K, machine-learned potential, ±0.2 kcal/mol)

isomer,ΔH relative to the lowest isomer listed (kcal/mol)
C=CO[C@@H](C=O)/C=C\c1ccccc1,1.2
C=CO[C@@H](C=O)/C=C/c1ccccc1,0.0